A relaxed molecule, computed positions (pm). Atoms in no particular order

atom x y z
H1 134.0 75.9 -101.8
H2 -51.2 -481.6 -272.2
Cl3 103.4 -454.2 -509.0
C4 101.2 -126.9 -281.2
H5 -180.1 185.7 473.9
H6 -144.5 30.3 153.5
C7 30.9 130.9 79.4
C8 -5.0 -74.8 -58.7
C9 -8.8 -382.4 -274.0
C10 -211.8 176.9 370.0
C11 71.4 -343.2 -380.1
C12 -33.0 -292.4 -171.0
H13 187.5 -186.4 -468.8
H14 -22.1 370.9 379.7
H15 -289.2 251.7 352.7
C16 -75.5 112.3 168.6
H17 165.7 407.5 223.7
H18 -256.5 78.7 356.2
C19 -7.5 304.0 295.8
H20 -95.3 -322.7 -87.9
C21 116.9 238.8 100.4
C22 -95.8 197.3 276.5
C23 22.0 -163.8 -171.7
H24 143.3 -27.5 -286.5
C25 56.1 42.2 -34.2
C26 97.9 324.7 208.2
H27 -79.6 -111.2 11.0
H28 199.5 254.9 32.3
C29 126.3 -215.5 -384.7

Bonds of each atom but hydrogen, with their lengths:
Cl3: C11 173.1
C4: C23 140.1, H24 108.1, C29 138.5
C7: C16 140.1, C21 139.6, C25 146.3
C8: C23 146.4, C25 134.2, H27 108.4
C9: H2 107.9, C11 138.7, C12 138.9
C10: H5 109.0, H15 109.0, H18 108.8, C22 150.4
C11: Cl3 173.1, C9 138.7, C29 139.1
C12: C9 138.9, H20 108.2, C23 139.9
C16: H6 108.2, C7 140.1, C22 138.9
C19: H14 108.3, C22 139.8, C26 138.6
C21: C7 139.6, C26 139.1, H28 108.3
C22: C10 150.4, C16 138.9, C19 139.8
C23: C4 140.1, C8 146.4, C12 139.9
C25: H1 108.5, C7 146.3, C8 134.2
C26: H17 108.1, C19 138.6, C21 139.1
C29: C4 138.5, C11 139.1, H13 108.0

Double bond: C8=C25
Aromatic bonds: C4:C23, C4:C29, C7:C16, C7:C21, C9:C11, C9:C12, C11:C29, C12:C23, C16:C22, C19:C22, C19:C26, C21:C26

SMILES: Cc1cccc(/C=C/c2ccc(Cl)cc2)c1

Atoms in the order of the SMILES: C10, C22, C19, C26, C21, C7, C25, C8, C23, C4, C29, C11, Cl3, C9, C12, C16